Isomers, calculated (isolated molecules, 298.15 K)

C13H21NO2S2 (±0.8 kcal/mol):

isomer,ΔH relative to the lowest isomer listed (kcal/mol)
O=C(O[C@@H]1CCNC1)[C@@H]1C[C@H]2SCCC[C@@H]2CS1,0.0
C=C[C@@H]1C[C@@]2(OC)CS[C@H](NC(C)=O)[C@@H]2CCS1,20.2
CC(=O)N[C@@H]1C[C@H]1SC[C@@H]1CCSCC[C@@H]1C=O,25.7
O=S(=O)(N[C@@H]1CCCS1)[C@@H]1C[C@@H]2[C@@H]3CC[C@@H]3C[C@@H]21,45.8
CC(C)c1nocc1OCS[C@@]1(C)CCCSC1,50.2

C16H17F3N2O (±0.3 kcal/mol):

isomer,ΔH relative to the lowest isomer listed (kcal/mol)
C=C[C@@H]1O[C@](C#Cc2ccccn2)(C(F)(F)F)CC[C@H]1CN,0.0
C=C[C@@H]1O[C@](C#Cc2ccccn2)(C(F)(F)F)CC[C@@H]1CN,0.7
C=C[C@@H]1O[C@@](C#Cc2ccccn2)(C(F)(F)F)CC[C@H]1CN,3.4
C=C[C@@H]1O[C@@](C#Cc2ccccn2)(C(F)(F)F)CC[C@@H]1CN,3.9

C8H15BrN2O (±0.5 kcal/mol):

isomer,ΔH relative to the lowest isomer listed (kcal/mol)
CN[C@@]12CCC[C@@H]1CN[C@H](Br)O2,0.0
C=C[C@@H](CN(C)C)C(=O)NCBr,9.4
CC(C)[C@@]12CCN[C@]1(Br)[C@@H]2NO,55.0